# Calculated geometry of C=C(C)[C@@](N)(O)Cc1ccc([N+](=O)[O-])cc1, C11H14N2O3 (gas phase, Å, at the energy minimum)

30
C11H14N2O3
C -1.286 0.800 -0.219
C 0.594 -0.891 0.019
C 3.003 -0.890 0.297
N -0.300 1.851 -0.121
H -1.375 -1.263 -0.736
H -1.507 2.920 -2.199
H -0.516 -1.889 1.558
H 1.974 0.034 -1.336
H 1.509 -2.554 2.850
H -0.343 -0.302 -1.799
O -1.817 0.411 1.046
C -0.621 -0.477 -0.762
C 0.469 -1.620 1.205
H -3.970 0.455 -0.021
H -0.733 2.723 0.155
H -2.814 2.114 -3.079
C -2.385 1.246 -1.172
C -3.668 0.986 -0.911
C 1.870 -0.533 -0.421
C 1.589 -1.989 1.935
O 3.860 -2.656 3.251
O 5.118 -1.640 1.810
C -1.959 1.956 -2.425
H -2.297 1.162 1.403
H 0.389 1.608 0.579
C 2.839 -1.615 1.466
H 3.994 -0.622 -0.032
H -4.439 1.290 -1.605
N 4.029 -2.000 2.233
H -1.208 1.384 -2.968

Rotational constants (GHz): 1.638, 0.226, 0.212